Computed positions (Å), relaxed molecules. Atoms in the order of the SMILES, hydrogens last

C1: at (0.637, 2.678, 2.078)
Si2: at (-0.948, 1.862, 1.529)
C3: at (-1.799, 2.853, 0.200)
C4: at (-2.090, 1.584, 2.975)
C5: at (-0.529, 0.177, 0.808)
O6: at (-1.634, -0.489, 0.130)
C7: at (-0.516, -0.090, -0.647)
C8: at (0.321, -1.176, -1.212)
C9: at (1.203, -0.899, -2.254)
C10: at (2.020, -1.895, -2.770)
C11: at (1.948, -3.185, -2.244)
C12: at (2.788, -4.220, -2.776)
N13: at (3.467, -5.053, -3.205)
C14: at (1.056, -3.473, -1.208)
C15: at (0.248, -2.471, -0.697)
H16: at (1.163, 2.067, 2.812)
H17: at (0.435, 3.647, 2.539)
H18: at (1.310, 2.843, 1.236)
H19: at (-2.618, 2.281, -0.240)
H20: at (-1.113, 3.137, -0.598)
H21: at (-2.219, 3.771, 0.616)
H22: at (-2.397, 2.532, 3.419)
H23: at (-1.607, 0.991, 3.752)
H24: at (-2.988, 1.054, 2.656)
H25: at (0.070, -0.525, 1.388)
H26: at (-0.710, 0.741, -1.319)
H27: at (1.252, 0.100, -2.666)
H28: at (2.706, -1.683, -3.577)
H29: at (1.001, -4.478, -0.816)
H30: at (-0.458, -2.682, 0.092)

Bonds of each atom but hydrogen, with their lengths:
C1: Si2 1.865, H16 1.090, H17 1.092, H18 1.090
Si2: C1 1.865, C3 1.863, C4 1.863, C5 1.880
C3: Si2 1.863, H19 1.092, H20 1.090, H21 1.092
C4: Si2 1.863, H22 1.091, H23 1.090, H24 1.090
C5: Si2 1.880, O6 1.457, C7 1.479, H25 1.090
O6: C5 1.457, C7 1.419
C7: C5 1.479, O6 1.419, C8 1.483, H26 1.086
C8: C7 1.483, C9 1.393, C15 1.396
C9: C8 1.393, C10 1.388, H27 1.082
C10: C9 1.388, C11 1.395, H28 1.080
C11: C10 1.395, C12 1.435, C14 1.397
C12: C11 1.435, N13 1.157
N13: C12 1.157
C14: C11 1.397, C15 1.385, H29 1.080
C15: C8 1.396, C14 1.385, H30 1.080

Triple bond: C12#N13
Aromatic bonds: C8:C9, C8:C15, C9:C10, C10:C11, C11:C14, C14:C15

SMILES: C[Si](C)(C)[C@H]1O[C@@H]1c1ccc(C#N)cc1

---

N1: at (-1.636, 0.501, -1.555)
C2: at (-0.487, 0.689, -0.879)
O3: at (-0.112, 1.805, -0.538)
C4: at (0.329, -0.552, -0.588)
P5: at (1.003, -0.545, 1.089)
O6: at (1.857, -1.672, 1.431)
O7: at (1.686, 0.860, 1.203)
O8: at (-0.342, -0.472, 1.946)
H9: at (-2.208, 1.302, -1.751)
H10: at (-1.962, -0.413, -1.794)
H11: at (-0.234, -1.471, -0.736)
H12: at (1.187, -0.559, -1.261)
H13: at (1.175, 1.518, 0.682)
H14: at (-0.258, -0.991, 2.751)

Bonds of each atom but hydrogen, with their lengths:
N1: C2 1.346, H9 1.004, H10 0.999
C2: N1 1.346, O3 1.226, C4 1.513
O3: C2 1.226
C4: C2 1.513, P5 1.807, H11 1.088, H12 1.090
P5: C4 1.807, O6 1.455, O7 1.566, O8 1.596
O6: P5 1.455
O7: P5 1.566, H13 0.983
O8: P5 1.596, H14 0.961

Double bonds: C2=O3, P5=O6

SMILES: NC(=O)CP(=O)(O)O

---

N1: at (1.095, 3.416, 2.167)
C2: at (0.741, 2.964, 0.842)
C3: at (1.223, 1.576, 0.463)
O4: at (1.970, 0.930, 1.163)
C5: at (0.671, 1.018, -0.837)
C6: at (-0.577, 0.222, -0.468)
O7: at (-1.658, 0.763, -0.399)
C8: at (-0.358, -1.232, -0.189)
C9: at (-1.560, -2.104, 0.206)
C10: at (-1.017, -3.207, -0.728)
C11: at (-0.163, -2.137, -1.443)
H12: at (2.069, 3.202, 2.346)
H13: at (0.572, 2.890, 2.855)
H14: at (1.148, 3.649, 0.090)
H15: at (-0.342, 2.988, 0.706)
H16: at (1.422, 0.372, -1.288)
H17: at (0.381, 1.820, -1.512)
H18: at (0.491, -1.341, 0.489)
H19: at (-1.680, -2.342, 1.260)
H20: at (-2.481, -1.662, -0.171)
H21: at (-0.388, -3.912, -0.190)
H22: at (-1.734, -3.757, -1.333)
H23: at (-0.683, -1.721, -2.306)
H24: at (0.855, -2.394, -1.724)

Bonds of each atom but hydrogen, with their lengths:
N1: C2 1.444, H12 1.013, H13 1.012
C2: N1 1.444, C3 1.517, H14 1.096, H15 1.092
C3: C2 1.517, O4 1.211, C5 1.519
O4: C3 1.211
C5: C3 1.519, C6 1.526, H16 1.088, H17 1.088
C6: C5 1.526, O7 1.211, C8 1.497
O7: C6 1.211
C8: C6 1.497, C9 1.537, C11 1.559, H18 1.092
C9: C8 1.537, C10 1.544, H19 1.087, H20 1.089
C10: C9 1.544, C11 1.544, H21 1.087, H22 1.087
C11: C8 1.559, C10 1.544, H23 1.090, H24 1.087

Double bonds: C3=O4, C6=O7

SMILES: NCC(=O)CC(=O)C1CCC1

---

N1: at (1.917, -1.134, 2.926)
C2: at (1.888, -1.568, 1.556)
O3: at (2.990, -2.358, 1.199)
C4: at (1.819, -0.370, 0.602)
O5: at (2.358, -0.432, -0.494)
N6: at (1.108, 0.678, 1.058)
C7: at (0.814, 1.846, 0.276)
O8: at (-0.572, 2.050, 0.133)
C9: at (-1.276, 1.201, -0.684)
C10: at (-2.659, 1.364, -0.652)
C11: at (-3.466, 0.576, -1.457)
C12: at (-2.902, -0.384, -2.295)
C13: at (-1.524, -0.540, -2.315)
C14: at (-0.697, 0.247, -1.513)
H15: at (1.758, -1.921, 3.539)
H16: at (2.837, -0.769, 3.141)
H17: at (0.957, -2.129, 1.414)
H18: at (3.221, -2.093, 0.298)
H19: at (0.792, 0.618, 2.013)
H20: at (1.164, 2.739, 0.785)
H21: at (1.321, 1.741, -0.682)
H22: at (-3.078, 2.114, 0.003)
H23: at (-4.538, 0.711, -1.428)
H24: at (-3.532, -1.003, -2.918)
H25: at (-1.073, -1.282, -2.958)
H26: at (0.372, 0.096, -1.550)

Bonds of each atom but hydrogen, with their lengths:
N1: C2 1.437, H15 1.010, H16 1.013
C2: N1 1.437, O3 1.402, C4 1.533, H17 1.096
O3: C2 1.402, H18 0.967
C4: C2 1.533, O5 1.223, N6 1.346
O5: C4 1.223
N6: C4 1.346, C7 1.436, H19 1.008
C7: N6 1.436, O8 1.408, H20 1.086, H21 1.089
O8: C7 1.408, C9 1.373
C9: O8 1.373, C10 1.393, C14 1.390
C10: C9 1.393, C11 1.386, H22 1.080
C11: C10 1.386, C12 1.394, H23 1.081
C12: C11 1.394, C13 1.387, H24 1.081
C13: C12 1.387, C14 1.395, H25 1.080
C14: C9 1.390, C13 1.395, H26 1.080

Double bond: C4=O5
Aromatic bonds: C9:C10, C9:C14, C10:C11, C11:C12, C12:C13, C13:C14

C2 [C@H]: H17, O3, C4 anticlockwise seen from N1

SMILES: N[C@H](O)C(=O)NCOc1ccccc1

---

C1: at (2.381, 0.474, -1.453)
S2: at (0.648, 0.058, -1.596)
O3: at (-0.093, 1.353, -1.730)
C4: at (0.410, -0.466, 0.117)
C5: at (-1.087, -0.490, 0.417)
C6: at (-1.553, 0.764, 1.179)
O7: at (-2.034, 0.696, 2.272)
O8: at (-1.353, 1.904, 0.537)
N9: at (-1.444, -1.677, 1.261)
O10: at (-0.583, -2.124, 2.001)
O11: at (-2.582, -2.090, 1.151)
H12: at (2.702, 0.829, -2.429)
H13: at (2.938, -0.420, -1.178)
H14: at (2.491, 1.258, -0.708)
H15: at (0.944, 0.214, 0.779)
H16: at (0.833, -1.465, 0.216)
H17: at (-1.687, -0.594, -0.487)
H18: at (-0.930, 1.775, -0.346)

Bonds of each atom but hydrogen, with their lengths:
C1: S2 1.788, H12 1.087, H13 1.089, H14 1.087
S2: C1 1.788, O3 1.498, C4 1.807
O3: S2 1.498
C4: S2 1.807, C5 1.527, H15 1.089, H16 1.089
C5: C4 1.527, C6 1.540, N9 1.500, H17 1.090
C6: C5 1.540, O7 1.196, O8 1.324
O7: C6 1.196
O8: C6 1.324, H18 0.988
N9: C5 1.500, O10 1.220, O11 1.216
O10: N9 1.220
O11: N9 1.216

Double bonds: S2=O3, C6=O7, N9=O10

C5 [C@H]: H17, C6, N9 anticlockwise seen from C4

SMILES: C[S@](=O)C[C@H](C(=O)O)[N+](=O)[O-]

---

C1: at (2.130, -1.161, 1.240)
C2: at (0.984, -0.190, 1.388)
O3: at (0.512, 0.072, 2.471)
C4: at (0.481, 0.445, 0.103)
C5: at (0.053, -0.612, -0.949)
C6: at (-1.147, 0.026, -1.645)
C7: at (-1.861, 0.755, -0.519)
Br8: at (-2.866, -0.538, 0.563)
C9: at (-0.733, 1.373, 0.298)
H10: at (1.830, -2.010, 0.626)
H11: at (2.963, -0.675, 0.732)
H12: at (2.443, -1.510, 2.218)
H13: at (1.325, 1.014, -0.298)
H14: at (-0.267, -1.529, -0.452)
H15: at (0.856, -0.866, -1.638)
H16: at (-1.779, -0.687, -2.169)
H17: at (-0.807, 0.779, -2.362)
H18: at (-2.611, 1.466, -0.847)
H19: at (-0.521, 2.362, -0.111)
H20: at (-0.982, 1.487, 1.350)

Bonds of each atom but hydrogen, with their lengths:
C1: C2 1.509, H10 1.090, H11 1.090, H12 1.085
C2: C1 1.509, O3 1.210, C4 1.519
O3: C2 1.210
C4: C2 1.519, C5 1.551, C9 1.540, H13 1.094
C5: C4 1.551, C6 1.527, H14 1.091, H15 1.088
C6: C5 1.527, C7 1.520, H16 1.087, H17 1.094
C7: C6 1.520, Br8 1.963, C9 1.524, H18 1.084
Br8: C7 1.963
C9: C4 1.540, C7 1.524, H19 1.091, H20 1.087

Double bond: C2=O3

C7 [C@@H]: H18, Br8, C9 clockwise seen from C6

SMILES: CC(=O)[C@H]1CC[C@@H](Br)C1